Distorted molecules: computed positions (Å), displacements from the relaxed shape (Å), forces (eV/Å, ±0.009) and work on the way back, half of force times distance (eV); atoms in the order of the SMILES, hydrogens last

## C[Si](C)(C)C[C@@H](C#N)C1CC1

atom x y z dx dy dz Fx Fy Fz work
C1 -0.277 -2.317 0.899 -0.011 -0.009 0.011 0.780 0.061 -0.125 0.005
Si2 0.914 -0.905 1.216 -0.008 -0.006 0.015 -0.094 0.186 -0.007 0.000
C3 0.679 -0.191 2.935 0.008 0.019 0.020 -1.078 -0.891 -0.256 0.015
C4 2.665 -1.491 0.990 -0.018 0.001 -0.022 1.097 0.100 1.810 0.030
C5 0.588 0.448 -0.080 -0.050 0.017 0.033 2.953 -1.131 -1.367 0.106
C6 -0.800 0.617 -0.552 0.016 -0.063 -0.005 -1.476 2.655 0.471 0.097
C7 -1.652 1.086 0.571 -0.003 0.007 -0.027 3.166 -2.052 -4.487 -0.049
N8 -2.263 1.379 1.454 0.027 -0.019 -0.052 -3.204 1.663 4.549 0.177
C9 -0.955 1.666 -1.637 -0.028 -0.046 0.010 1.708 2.068 -0.128 0.072
C10 -2.109 1.648 -2.573 -0.009 -0.024 0.004 1.447 1.602 -0.600 0.027
C11 -0.730 1.248 -3.070 0.007 -0.006 -0.008 -0.050 0.261 0.118 0.001
H12 -0.093 -3.135 1.584 -0.036 0.008 0.024 0.164 -0.267 0.096 0.003
H13 -1.280 -2.009 1.072 0.019 -0.006 0.014 -0.969 0.345 0.085 0.010
H14 -0.203 -2.690 -0.124 -0.018 -0.009 0.011 0.047 -0.036 0.032 0.000
H15 -0.361 0.166 3.053 -0.019 -0.004 0.002 0.491 -0.057 -0.046 0.005
H16 1.350 0.619 3.110 -0.016 0.011 -0.001 0.501 0.610 0.206 0.001
H17 0.837 -0.971 3.689 -0.011 0.010 0.023 0.085 0.170 -0.061 0.000
H18 2.975 -2.253 1.761 0.044 -0.020 -0.011 -0.502 0.652 -0.601 0.014
H19 2.863 -1.938 0.052 0.017 0.010 0.018 -0.001 -0.495 -1.152 0.013
H20 3.419 -0.682 1.101 0.030 -0.017 -0.014 -0.562 -0.241 -0.039 0.006
H21 1.195 0.147 -1.032 0.004 0.003 -0.021 -0.822 0.327 1.508 0.017
H22 1.100 1.378 0.239 0.027 0.002 0.013 -0.667 -0.195 -0.095 0.010
H23 -1.259 -0.261 -0.919 -0.019 -0.004 0.002 -0.225 -1.307 -0.306 -0.004
H24 -0.480 2.686 -1.383 0.055 0.000 0.004 -1.028 -1.699 -0.226 0.029
H25 -2.811 0.908 -2.431 0.022 0.013 -0.017 -1.387 -1.545 0.177 0.027
H26 -2.509 2.587 -2.935 -0.007 -0.021 -0.005 0.075 -0.091 0.175 0.000
H27 -0.553 0.201 -3.186 0.012 0.002 0.037 0.024 -0.479 -0.263 0.005
H28 -0.165 1.881 -3.767 0.052 -0.026 -0.023 -0.474 -0.217 0.531 0.016

Sum of the work: 0.632 eV. Energy above the relaxed shape: 0.630 eV

## C#CC[C@@H](C=C)C[C@H](C=C)C1CC1

atom x y z dx dy dz Fx Fy Fz work
C1 -2.371 -3.408 -0.200 0.000 0.000 0.000 0.010 -0.042 0.007 0.000
C2 -2.579 -2.240 -0.410 0.000 0.000 0.000 -0.005 0.043 -0.007 0.000
C3 -2.792 -0.819 -0.679 0.000 0.000 0.000 0.010 -0.004 0.009 0.000
C4 -1.473 -0.034 -0.796 0.000 0.000 0.000 0.001 -0.015 -0.026 0.000
C5 -1.768 1.379 -1.199 0.000 0.000 0.000 -0.014 -0.003 -0.010 0.000
C6 -1.330 1.954 -2.317 0.000 0.000 0.000 -0.025 -0.004 -0.010 0.000
C7 -0.697 -0.080 0.522 0.000 0.000 0.000 -0.016 0.266 -0.061 0.000
C8 0.706 0.530 0.440 0.000 0.000 0.000 -0.229 2.950 -0.934 0.000
C9 1.544 -0.228 -0.546 0.000 0.000 0.000 -0.002 0.259 -0.098 0.000
C10 2.225 0.332 -1.546 0.000 0.000 0.000 0.019 -0.042 -0.012 0.000
C11 1.316 0.575 1.831 0.000 0.000 0.000 -0.041 0.211 -0.125 0.000
C12 2.794 0.708 2.045 0.000 0.000 0.000 -0.030 -0.033 0.011 0.000
C13 2.093 -0.579 2.396 0.000 0.000 0.000 0.032 -0.042 -0.007 0.000
H14 -2.197 -4.439 -0.015 0.000 0.000 0.000 -0.007 0.007 0.001 0.000
H15 -3.358 -0.712 -1.605 0.000 0.000 0.000 -0.003 0.000 0.006 0.000
H16 -3.400 -0.388 0.120 0.000 0.000 0.000 -0.004 -0.002 -0.005 0.000
H17 -0.871 -0.501 -1.580 0.000 0.000 0.000 0.000 0.010 0.005 0.000
H18 -2.381 1.953 -0.508 0.000 0.000 0.000 0.004 0.003 0.005 0.000
H19 -0.711 1.410 -3.018 0.000 0.000 0.000 0.008 -0.003 -0.004 0.000
H20 -1.574 2.979 -2.558 0.000 0.000 0.000 -0.003 -0.001 0.002 0.000
H21 -0.610 -1.118 0.853 0.000 0.000 0.000 0.041 -0.007 -0.004 0.000
H22 -1.273 0.450 1.288 0.000 0.000 0.000 0.018 -0.022 -0.008 0.000
H23 0.606 1.766 0.008 -0.017 0.206 -0.072 0.291 -3.552 1.230 0.413
H24 1.571 -1.308 -0.431 0.000 0.000 0.000 -0.026 0.014 0.031 0.000
H25 2.810 -0.263 -2.233 0.000 0.000 0.000 0.002 -0.012 0.009 0.000
H26 2.210 1.403 -1.700 0.000 0.000 0.000 -0.017 0.001 0.011 0.000
H27 0.695 1.103 2.544 0.000 0.000 0.000 -0.005 -0.003 0.002 0.000
H28 3.422 0.699 1.167 0.000 0.000 0.000 -0.002 0.007 -0.012 0.000
H29 3.136 1.336 2.852 0.000 0.000 0.000 -0.002 0.010 0.007 0.000
H30 1.960 -0.817 3.441 0.000 0.000 0.000 -0.014 0.002 -0.018 0.000
H31 2.277 -1.432 1.759 0.000 0.000 0.000 0.008 0.001 0.006 0.000

Sum of the work: 0.413 eV. Energy above the relaxed shape: 0.510 eV